Proton affinities of C=CC(CN(C)C)N=O, computed (isolated molecules, 298.15 K, ±2 kJ/mol)

ion formed: atom | proton affinity (kJ/mol)
C=CC(C[NH+](C)C)N=O: N | 947